Bond dissociation enthalpies of NC(=O)c1nc(Br)c[nH]1 (computed, gas phase, 298.15 K, machine-learned potential, ±2 kJ/mol):

{"bond": "C-N", "radicals_formed": "[NH2] + O=[C]c1nc(Br)c[nH]1", "bond_dissociation_enthalpy_kj_per_mol": 444.7}
{"bond": "C-C", "radicals_formed": "N[C]=O + Brc1c[nH][c]n1", "bond_dissociation_enthalpy_kj_per_mol": 469.4}
{"bond": "C-Br", "radicals_formed": "NC(=O)c1n[c]c[nH]1 + [Br]", "bond_dissociation_enthalpy_kj_per_mol": 355.7}
{"bond": "N-H", "radicals_formed": "[NH]C(=O)c1nc(Br)c[nH]1 + [H]", "bond_dissociation_enthalpy_kj_per_mol": 488.1}
{"bond": "C-H", "radicals_formed": "NC(=O)c1nc(Br)[c][nH]1 + [H]", "bond_dissociation_enthalpy_kj_per_mol": 512.0}
{"bond": "N-H", "radicals_formed": "NC(=O)C1=NC(Br)=C[N]1 + [H]", "bond_dissociation_enthalpy_kj_per_mol": 417.5}